# Isomers (calculated, gas phase, 298.15 K)

## C6H7ClS2 (±0.4 kcal/mol)

isomer: ΔH relative to the lowest isomer listed (kcal/mol)
- ClCSCc1cccs1: 0.0
- CSc1ccc(CCl)s1: 0.4

## C8H12O2 (±0.2 kcal/mol)

- C1CC([C@H]2O[C@@H]2[C@@H]2CO2)C1: 1.2
- C1CC([C@H]2O[C@@H]2[C@H]2CO2)C1: 0.0
- C1CC([C@H]2O[C@H]2[C@H]2CO2)C1: 1.9
- C1CC([C@H]2O[C@H]2[C@@H]2CO2)C1: 1.7

## C11H18ClNO2 (±0.2 kcal/mol)

- O/N=C/[C@H]1CCCC[C@]2(Cl)[C@H](O)CC[C@H]12: 1.8
- O/N=C/[C@H]1CCCC[C@]2(Cl)[C@@H](O)CC[C@H]12: 0.0
- O/N=C/[C@H]1CCCC[C@]2(Cl)[C@H]1CC[C@H]2O: 1.6
- O/N=C/[C@H]1CCCC[C@]2(Cl)[C@@H](O)CC[C@@H]12: 1.9

## C14H20N2O3S (±0.9 kcal/mol)

- COC(=O)[C@H]1[C@@H](NCc2ccccc2)SCN1CCO: 17.5
- O=C(N[C@H]1CSCC[C@H]1NO)c1ccccc1CCO: 24.2
- CC(=O)c1cnc(CCO)c(S[C@H]2CCCC[C@H]2O)n1: 0.0
- COc1c(N)cccc1S(=O)(=O)[C@]12CCC[C@H]1NCC2: 17.8
- CC(=O)[C@H]1CCC[C@@H](O)N[C@]1(C)Oc1cncc(S)c1: 14.4
- O=C(Cc1cc[nH]c1)[C@H]1CCON1[C@@H](O)[C@@H]1CCSC1: 48.6

## C3H9BN2O5S2 (±0.2 kcal/mol)

- N[C@H]1OC[C@@](B(O)O)(S(N)(=O)=O)S1: 0.0
- N[C@H]1OC[C@](B(O)O)(S(N)(=O)=O)S1: 0.5

## C11H17NO5 (±0.3 kcal/mol)

- O=C[C@H]1OCNC[C@@H]1OC(=O)[C@@H]1CCCOC1: 3.3
- O=C[C@H]1OCNC[C@H]1OC(=O)[C@H]1CCCOC1: 0.0
- O=C[C@H]1OCNC[C@@H]1OC(=O)[C@H]1CCCOC1: 2.5
- O=C[C@H]1OCNC[C@H]1OC(=O)[C@@H]1CCCOC1: 1.7

## C11H15N3O3S (±0.8 kcal/mol)

- CC(=O)N[C@H]1NCCC[C@H]1C(=O)Oc1cncs1: 0.5
- CNc1cccc(/N=C(/C2COC2)S(N)(=O)=O)c1: 56.1
- CC(=O)N(C(=O)Nc1ccsc1)[C@H]1CCNCO1: 0.0
- O=S(=O)(Nc1cnccn1)[C@]12CCC[C@H]1CCO2: 20.5
- NS(=O)(=O)c1ccccc1NC(=O)NC1CCC1: 9.8
- O=C(OC1CCNCC1)[C@H]1SCCc2nonc21: 52.4

## C4H7BN2O5 (±0.2 kcal/mol)

- NC(=O)CC(=O)O/N=C\B(O)O: 1.4
- NC(=O)CC(=O)O/N=C/B(O)O: 0.0